Reaction energies (computed, gas phase, 298.15 K, machine-learned potential, ±0.5 kcal/mol)

reaction: type | ΔH (kcal/mol) | Gibbs energy of reaction (kcal/mol)
CSCSCCN + C = CCSCSC + CN: exchange of groups with methane | 5.4 | 3.1
CSCSCCO + OO = CSCS(=O)CCO + O: oxidation of the sulfur atom with hydrogen peroxide | -51.8 | -50.2